# Bond lengths and angles (computed, gas phase, atoms numbered as in the SMILES, hydrogens last)

## CC(=O)c1c(C(N)=O)cccc1C(=O)C(F)F

| bond | length (Å) |
| --- | --- |
| C1-C2 | 1.498 |
| C2=O3 | 1.213 |
| C2-C4 | 1.515 |
| C4:C5 | 1.397 |
| C5-C6 | 1.508 |
| C6-N7 | 1.353 |
| C6=O8 | 1.218 |
| C5:C9 | 1.398 |
| C9:C10 | 1.384 |
| C10:C11 | 1.388 |
| C11:C12 | 1.395 |
| C12-C13 | 1.479 |
| C13=O14 | 1.214 |
| C13-C15 | 1.533 |
| C15-F16 | 1.353 |
| C15-F17 | 1.357 |
| C12:C4 | 1.408 |

| angle | value (degrees) |
| --- | --- |
| C1-C2-O3 | 123.4 |
| C1-C2-C4 | 116.8 |
| O3-C2-C4 | 119.5 |
| C2-C4-C5 | 120.6 |
| C2-C4-C12 | 120.4 |
| C5-C4-C12 | 119.0 |
| C4-C5-C6 | 125.5 |
| C4-C5-C9 | 119.7 |
| C6-C5-C9 | 114.8 |
| C5-C6-N7 | 117.3 |
| C5-C6-O8 | 120.0 |
| N7-C6-O8 | 122.7 |
| C5-C9-C10 | 121.0 |
| C9-C10-C11 | 119.6 |

## CS(=O)(=O)[C@H](CBr)C(=O)O

| bond | length (Å) |
| --- | --- |
| C1-S2 | 1.763 |
| S2=O3 | 1.431 |
| S2=O4 | 1.432 |
| S2-C5 | 1.809 |
| C5-C6 | 1.513 |
| C6-Br7 | 1.941 |
| C5-C8 | 1.512 |
| C8=O9 | 1.204 |
| C8-O10 | 1.333 |

| angle | value (degrees) |
| --- | --- |
| C1-S2-O3 | 108.5 |
| C1-S2-O4 | 108.4 |
| C1-S2-C5 | 105.4 |
| O3-S2-O4 | 120.8 |
| O3-S2-C5 | 106.6 |
| O4-S2-C5 | 106.1 |
| S2-C5-C6 | 111.2 |
| S2-C5-C8 | 109.5 |
| C6-C5-C8 | 112.0 |
| C5-C6-Br7 | 109.9 |
| C5-C8-O9 | 123.5 |
| C5-C8-O10 | 112.1 |
| O9-C8-O10 | 124.4 |

## Cc1c(Br)nnn1CO[C@H]1CC[C@H]2CCC[C@@H]21

| bond | length (Å) |
| --- | --- |
| C1-C2 | 1.483 |
| C2:C3 | 1.374 |
| C3-Br4 | 1.860 |
| C3:N5 | 1.354 |
| N5:N6 | 1.303 |
| N6:N7 | 1.346 |
| N7-C8 | 1.452 |
| C8-O9 | 1.386 |
| O9-C10 | 1.433 |
| C10-C11 | 1.550 |
| C11-C12 | 1.552 |
| C12-C13 | 1.521 |
| C13-C14 | 1.518 |
| C14-C15 | 1.556 |
| C15-C16 | 1.558 |
| C16-C17 | 1.520 |
| N7:C2 | 1.354 |
| C17-C10 | 1.517 |
| C17-C13 | 1.521 |

| angle | value (degrees) |
| --- | --- |
| C1-C2-C3 | 133.0 |
| C1-C2-N7 | 124.5 |
| C3-C2-N7 | 102.5 |
| C2-C3-Br4 | 127.4 |
| C2-C3-N5 | 110.4 |
| Br4-C3-N5 | 122.2 |
| C3-N5-N6 | 107.9 |
| N5-N6-N7 | 107.7 |
| N6-N7-C8 | 120.0 |
| N6-N7-C2 | 111.6 |
| C8-N7-C2 | 128.5 |
| N7-C8-O9 | 113.6 |
| C8-O9-C10 | 115.3 |
| O9-C10-C11 | 108.5 |

## Cc1ccc(/C=C/[C@H](O)CO)cc1

| bond | length (Å) |
| --- | --- |
| C1-C2 | 1.502 |
| C2:C3 | 1.399 |
| C3:C4 | 1.384 |
| C4:C5 | 1.401 |
| C5-C6 | 1.466 |
| C6=C7 | 1.338 |
| C7-C8 | 1.493 |
| C8-O9 | 1.432 |
| C8-C10 | 1.516 |
| C10-O11 | 1.411 |
| C5:C12 | 1.395 |
| C12:C13 | 1.391 |
| C13:C2 | 1.391 |

| angle | value (degrees) |
| --- | --- |
| C1-C2-C3 | 120.6 |
| C1-C2-C13 | 121.5 |
| C3-C2-C13 | 118.0 |
| C2-C3-C4 | 121.3 |
| C3-C4-C5 | 120.7 |
| C4-C5-C6 | 123.2 |
| C4-C5-C12 | 117.9 |
| C6-C5-C12 | 118.9 |
| C5-C6-C7 | 127.1 |
| C6-C7-C8 | 122.8 |
| C7-C8-O9 | 111.2 |
| C7-C8-C10 | 112.2 |
| O9-C8-C10 | 104.6 |
| C8-C10-O11 | 111.4 |

## FC(F)(F)Cc1nnc(C(F)(F)F)o1

| bond | length (Å) |
| --- | --- |
| F1-C2 | 1.332 |
| C2-F3 | 1.334 |
| C2-F4 | 1.334 |
| C2-C5 | 1.514 |
| C5-C6 | 1.481 |
| C6:N7 | 1.289 |
| N7:N8 | 1.399 |
| N8:C9 | 1.283 |
| C9-C10 | 1.500 |
| C10-F11 | 1.319 |
| C10-F12 | 1.333 |
| C10-F13 | 1.331 |
| C9:O14 | 1.348 |
| O14:C6 | 1.358 |

| angle | value (degrees) |
| --- | --- |
| F1-C2-F3 | 107.9 |
| F1-C2-F4 | 107.7 |
| F1-C2-C5 | 111.6 |
| F3-C2-F4 | 107.8 |
| F3-C2-C5 | 110.0 |
| F4-C2-C5 | 111.7 |
| C2-C5-C6 | 112.7 |
| C5-C6-N7 | 127.5 |
| C5-C6-O14 | 119.4 |
| N7-C6-O14 | 113.0 |
| C6-N7-N8 | 106.1 |
| N7-N8-C9 | 105.2 |
| N8-C9-C10 | 128.1 |
| N8-C9-O14 | 114.3 |

## O=[N+]([O-])[SiH2]OCCO

| bond | length (Å) |
| --- | --- |
| O1=N2 | 1.232 |
| N2-O3 | 1.229 |
| N2-Si4 | 1.855 |
| Si4-O5 | 1.611 |
| O5-C6 | 1.421 |
| C6-C7 | 1.504 |
| C7-O8 | 1.423 |

| angle | value (degrees) |
| --- | --- |
| O1-N2-O3 | 124.0 |
| O1-N2-Si4 | 111.9 |
| O3-N2-Si4 | 124.0 |
| N2-Si4-O5 | 112.9 |
| Si4-O5-C6 | 127.9 |
| O5-C6-C7 | 110.9 |
| C6-C7-O8 | 106.1 |